Conformers, calculated (gas phase, atoms numbered as in the SMILES, hydrogens last, from a machine-learned potential, ±0.1 kcal/mol):

CC(C)(C)c1ccccc1C=O:

| conformer | shape | ΔE (kcal/mol) |
| --- | --- | --- |
| 1 | C1-C2-C5-C6 117°; C9-C10-C11-O12 3° | 0.00 |
| 2 | C1-C2-C5-C6 119°; C9-C10-C11-O12 180° | 0.22 |

CC(C)(C)c1ccccc1F:

| conformer | shape | ΔE (kcal/mol) |
| --- | --- | --- |
| 1 | C1-C2-C5-C6 120° | 0.00 |
| 2 | C1-C2-C5-C6 180° | 2.62 |

CC(C)c1ccccc1Br:

| conformer | shape | ΔE (kcal/mol) |
| --- | --- | --- |
| 1 | C1-C2-C4-C5 -94° | 0.00 |
| 2 | C1-C2-C4-C5 116° | 2.18 |

CC(C)c1ccccc1N(C)C:

| conformer | shape | ΔE (kcal/mol) |
| --- | --- | --- |
| 1 | C1-C2-C4-C5 62°; C8-C9-N10-C11 24° | 0.00 |
| 2 | C1-C2-C4-C5 -27°; C8-C9-N10-C11 96° | 0.53 |
| 3 | C1-C2-C4-C5 116°; C8-C9-N10-C11 63° | 1.65 |
| 4 | C1-C2-C4-C5 59°; C8-C9-N10-C11 -109° | 3.63 |

CC(C)c1ccccc1S:

| conformer | shape | ΔE (kcal/mol) |
| --- | --- | --- |
| 1 | C1-C2-C4-C5 33°; C8-C9-S10-H22 137° | 0.00 |
| 2 | C1-C2-C4-C5 -118°; C8-C9-S10-H22 91° | 2.74 |

CCc1ccccc1C:

| conformer | shape | ΔE (kcal/mol) |
| --- | --- | --- |
| 1 | C1-C2-C3-C4 -89° | 0.00 |
| 2 | C1-C2-C3-C4 1° | 0.32 |